# Enthalpies of homolysis (calculated, isolated molecules, 298.15 K, ±2 kJ/mol)

## N#CC1CC(N)OC1=O

bond	radicals formed	enthalpy of homolysis (kJ/mol)
C-C	[C]#N + NC1C[CH]C(=O)O1	462.0
C-N	N#CC1C[CH]OC1=O + amino radical ([NH2])	387.2
C-H	N#C[C]1CC(N)OC1=O + hydrogen atom ([H])	369.4
C-H	N#CC1[CH]C(N)OC1=O + hydrogen atom ([H])	423.8
C-H	N#CC1C[C](N)OC1=O + hydrogen atom ([H])	404.3
N-H	N#CC1CC([NH])OC1=O + hydrogen atom ([H])	439.5

## N#CC1CC(O)C(=O)O1

bond	radicals formed	enthalpy of homolysis (kJ/mol)
C-C	[C]#N + O=C1O[CH]CC1O	471.0
C-O	N#CC1C[CH]C(=O)O1 + hydroxyl radical ([OH])	375.6
C-H	N#C[C]1CC(O)C(=O)O1 + hydrogen atom ([H])	374.1
C-H	N#CC1[CH]C(O)C(=O)O1 + hydrogen atom ([H])	430.1
C-H	N#CC1C[C](O)C(=O)O1 + hydrogen atom ([H])	356.6
O-H	N#CC1CC([O])C(=O)O1 + hydrogen atom ([H])	457.0

## N#CC1CC(S)OC1=O

bond	radicals formed	enthalpy of homolysis (kJ/mol)
C-C	[C]#N + O=C1[CH]CC(S)O1	459.7
C-S	N#CC1C[CH]OC1=O + sulfanyl radical ([SH])	305.7
C-H	N#C[C]1CC(S)OC1=O + hydrogen atom ([H])	370.6
C-H	N#CC1[CH]C(S)OC1=O + hydrogen atom ([H])	420.4
C-H	N#CC1C[C](S)OC1=O + hydrogen atom ([H])	396.2
S-H	N#CC1CC([S])OC1=O + hydrogen atom ([H])	372.4

## N#CC1CCC(=O)O1

bond	radicals formed	enthalpy of homolysis (kJ/mol)
C-C	[C]#N + O=C1CC[CH]O1	471.3
C-H	N#C[C]1CCC(=O)O1 + hydrogen atom ([H])	370.6
C-H	N#CC1[CH]CC(=O)O1 + hydrogen atom ([H])	420.3
C-H	N#CC1C[CH]C(=O)O1 + hydrogen atom ([H])	401.9

## NC1CC(Br)C(=O)O1

bond	radicals formed	enthalpy of homolysis (kJ/mol)
C-N	amino radical ([NH2]) + O=C1O[CH]CC1Br	389.0
C-Br	NC1C[CH]C(=O)O1 + bromine atom ([Br])	262.6
N-H	[NH]C1CC(Br)C(=O)O1 + hydrogen atom ([H])	436.8
C-H	N[C]1CC(Br)C(=O)O1 + hydrogen atom ([H])	406.9
C-H	NC1[CH]C(Br)C(=O)O1 + hydrogen atom ([H])	408.8
C-H	NC1C[C](Br)C(=O)O1 + hydrogen atom ([H])	386.8

## NC1CC(Br)OC1=O

bond	radicals formed	enthalpy of homolysis (kJ/mol)
C-N	amino radical ([NH2]) + O=C1[CH]CC(Br)O1	342.5
C-Br	NC1C[CH]OC1=O + bromine atom ([Br])	287.3
N-H	[NH]C1CC(Br)OC1=O + hydrogen atom ([H])	422.5
C-H	N[C]1CC(Br)OC1=O + hydrogen atom ([H])	337.5
C-H	NC1[CH]C(Br)OC1=O + hydrogen atom ([H])	412.3
C-H	NC1C[C](Br)OC1=O + hydrogen atom ([H])	411.2

## NC1CC(C=O)C(=O)O1

bond	radicals formed	enthalpy of homolysis (kJ/mol)
C-N	amino radical ([NH2]) + O=CC1C[CH]OC1=O	387.5
C-C	NC1C[CH]C(=O)O1 + formyl radical ([CH]=O)	325.6
N-H	[NH]C1CC(C=O)C(=O)O1 + hydrogen atom ([H])	439.7
C-H	N[C]1CC(C=O)C(=O)O1 + hydrogen atom ([H])	405.9
C-H	NC1[CH]C(C=O)C(=O)O1 + hydrogen atom ([H])	423.2
C-H	NC1C[C](C=O)C(=O)O1 + hydrogen atom ([H])	370.8
C-H	NC1CC([C]=O)C(=O)O1 + hydrogen atom ([H])	385.7

## NC1CC(C=O)OC1=O

bond	radicals formed	enthalpy of homolysis (kJ/mol)
C-N	amino radical ([NH2]) + O=CC1C[CH]C(=O)O1	341.6
C-C	NC1C[CH]OC1=O + formyl radical ([CH]=O)	334.2
N-H	[NH]C1CC(C=O)OC1=O + hydrogen atom ([H])	424.6
C-H	N[C]1CC(C=O)OC1=O + hydrogen atom ([H])	339.6
C-H	NC1[CH]C(C=O)OC1=O + hydrogen atom ([H])	419.5
C-H	NC1C[C](C=O)OC1=O + hydrogen atom ([H])	353.6
C-H	NC1CC([C]=O)OC1=O + hydrogen atom ([H])	380.6